## Tautomeric equilibria (calculated, isolated molecules, 298.15 K, from a machine-learned potential, ±1.9 kJ/mol)

| tautomer A | tautomer B | ΔH (A to B) (kJ/mol) | ΔG (A to B) (kJ/mol) | B at equilibrium (%) |
| --- | --- | --- | --- | --- |
| C#Cc1cc(C2CC2)n[nH]1 | C#Cc1cc(C2CC2)[nH]n1 | 6.0 | 5.5 | 10 |